Proton affinities, computed (gas phase, 298.15 K, ±0.02 eV)

**NC(O)C(=O)NCF**

ion formed: atom | proton affinity (eV)
- [NH3+]C(O)C(=O)NCF: N | 9.024
- NC(O)C(=[OH+])NCF: O | 8.994

**NC(O)C(=O)NCS**

- NC(O)C(=[OH+])NCS: O | 9.184
- [NH3+]C(O)C(=O)NCS: N | 9.110

**NC(O)C(=O)NCc1ccccc1**

- NC(O)C(=[OH+])NCc1ccccc1: O | 9.466
- [NH3+]C(O)C(=O)NCc1ccccc1: N | 9.375

**NC(S)C(=O)NCBr**

- [NH3+]C(S)C(=O)NCBr: N | 9.271
- NC(S)C(=[OH+])NCBr: O | 9.132
- NC([SH2+])C(=O)NCBr: S | 8.370

**NC(S)C(=O)NCC(=O)O**

- [NH3+]C(S)C(=O)NCC(=O)O: N | 9.443
- NC(S)C(=[OH+])NCC(=O)O: O | 9.396
- NC([SH2+])C(=O)NCC(=O)O: S | 8.523

**NC(S)C(=O)NCC(F)(F)F**

- [NH3+]C(S)C(=O)NCC(F)(F)F: N | 9.258
- NC(S)C(=[OH+])NCC(F)(F)F: O | 9.117
- NC([SH2+])C(=O)NCC(F)(F)F: S | 8.363

**NC(S)C(=O)NCC=O**

- [NH3+]C(S)C(=O)NCC=O: N | 9.427
- NC(S)C(=[OH+])NCC=O: O | 9.372
- NC([SH2+])C(=O)NCC=O: S | 8.556

**NC(S)C(=O)NCCl**

- [NH3+]C(S)C(=O)NCCl: N | 9.265
- NC(S)C(=[OH+])NCCl: O | 9.118
- NC([SH2+])C(=O)NCCl: S | 8.365

**NC(S)C(=O)NCF**

- [NH3+]C(S)C(=O)NCF: N | 9.231
- NC(S)C(=[OH+])NCF: O | 9.080
- NC([SH2+])C(=O)NCF: S | 8.263

**NC(S)C(=O)NC[N+](=O)[O-]**

- [NH3+]C(S)C(=O)NC[N+](=O)[O-]: N | 9.197
- NC(S)C(=[OH+])NC[N+](=O)[O-]: O | 8.909
- NC([SH2+])C(=O)NC[N+](=O)[O-]: S | 8.299

**NC(S)C(=O)NCc1cccs1**

- NC(S)C(=[OH+])NCc1cccs1: O | 9.490
- [NH3+]C(S)C(=O)NCc1cccs1: N | 9.478
- NC([SH2+])C(=O)NCc1cccs1: S | 8.610

**NCC(=O)NCB(O)O**

- NCC(=[OH+])NCB(O)O: O | 9.628
- [NH3+]CC(=O)NCB(O)O: N | 9.497